A distorted molecule: computed positions (Å), relaxed positions (Å), forces (eV/Å, ±0.009) and work on the way back, half of force times distance (eV); atoms in the order of the SMILES, hydrogens last

CS[C@H]1CCC[C@H]1N[N+](=O)[O-]

atom x y z x0 y0 z0 Fx Fy Fz work
C1 1.21 1.57 -2.31 1.20 1.60 -2.29 -0.94 2.23 1.38 0.05
S2 1.10 -0.15 -2.04 1.09 -0.18 -2.02 0.06 -1.24 0.29 0.02
C3 -0.34 -0.24 -0.98 -0.36 -0.23 -0.94 -1.15 -0.16 0.90 0.03
C4 -0.78 -1.71 -0.65 -0.77 -1.68 -0.64 -0.01 1.62 0.14 0.02
C5 -1.45 -1.62 0.74 -1.44 -1.64 0.75 0.03 -1.83 0.57 0.02
C6 -1.41 -0.18 1.19 -1.41 -0.17 1.18 -1.35 0.20 0.02 0.00
C7 -0.27 0.37 0.43 -0.22 0.42 0.44 3.15 2.82 -0.18 0.15
N8 1.08 -0.05 1.03 1.04 -0.02 1.03 -4.20 1.34 1.96 0.10
N9 1.58 0.78 2.06 1.55 0.73 2.06 -3.15 -0.71 -1.13 0.07
O10 2.73 0.62 2.28 2.75 0.62 2.27 2.84 0.26 0.90 0.02
O11 0.77 1.47 2.68 0.77 1.43 2.69 0.65 -0.30 -0.42 0.00
H12 1.43 2.18 -1.36 1.43 2.13 -1.36 -0.27 -1.00 -1.26 0.03
H13 0.25 1.96 -2.73 0.27 1.98 -2.71 0.80 -0.25 0.16 0.01
H14 2.02 1.73 -2.99 2.01 1.76 -3.00 0.38 0.15 -0.49 0.00
H15 -1.17 0.29 -1.46 -1.17 0.29 -1.45 0.15 -0.14 -0.14 0.00
H16 0.11 -2.29 -0.64 0.11 -2.32 -0.63 0.45 -0.79 0.06 0.01
H17 -1.45 -2.05 -1.41 -1.43 -2.06 -1.42 -0.32 -0.48 -0.52 0.00
H18 -2.48 -2.04 0.73 -2.45 -2.04 0.73 0.56 0.25 0.02 0.01
H19 -0.86 -2.26 1.45 -0.86 -2.24 1.45 -0.58 0.57 -0.56 0.01
H20 -2.32 0.36 0.82 -2.31 0.35 0.84 0.65 -0.41 0.53 0.01
H21 -1.30 -0.03 2.27 -1.34 -0.03 2.26 -0.16 0.00 -0.43 0.01
H22 -0.28 1.53 0.40 -0.25 1.51 0.40 0.06 -1.82 0.06 0.02
H23 1.75 -0.22 0.37 1.79 -0.22 0.37 2.35 -0.31 -1.85 0.05

Sum of the work: 0.64 eV. Energy above the relaxed shape: 0.65 eV